Reaction enthalpies from bond strengths (calculated, isolated molecules, 298.15 K, bond dissociation enthalpies in kJ/mol, ±2 kJ/mol)

CCC(O)CC + chloromethane, CCl -> ethane, CC + CCC(O)CCl; broken C-C in CCC(O)CC 376.3, C-Cl in chloromethane, CCl 349.7; formed C-C in ethane, CC 376.5, C-Cl in CCC(O)CCl 362.4; ΔH 726.0 - 738.9 = -12.9 kJ/mol

FC(F)(F)CC#CCC(F)(F)F + water, O -> OCC#CCC(F)(F)F + fluoroform, FC(F)F; broken C-C in FC(F)(F)CC#CCC(F)(F)F 367.0, O-H in water, O 496.4; formed C-O in OCC#CCC(F)(F)F 338.7, C-H in fluoroform, FC(F)F 446.1; ΔH 863.4 - 784.8 = 78.6 kJ/mol

CC(C)N1CCNCC1 + ammonia, N -> methylamine, CN + CCN1CCNCC1; broken C-C in CC(C)N1CCNCC1 338.7, N-H in ammonia, N 448.6; formed C-N in methylamine, CN 352.4, C-H in CCN1CCNCC1 385.9; ΔH 787.3 - 738.3 = 49.0 kJ/mol